# Geometry and vibrations, calculated (gas phase, Å, at the energy minimum)

## Cc1ccc(Cl)c(S(=O)(=O)[C@H]2C[C@H]3C[C@@H](O)SC[C@H]3O2)c1, C14H17ClO4S2

Harmonic vibrations (cm^-1): 14, 19, 30, 46, 73, 91, 108, 153, 157, 164, 202, 223, 228, 249, 275, 289, 311, 326, 338, 343, 355, 363, 384, 397, 428, 447, 470, 496, 524, 569, 584, 608, 642, 656, 691, 702, 720, 759, 779, 797, 836, 844, 861, 893, 924, 938, 956, 958, 982, 996, 1008, 1021, 1033, 1059, 1069, 1092, 1100, 1114, 1142, 1153, 1164, 1177, 1187, 1198, 1246, 1249, 1261, 1267, 1282, 1287, 1306, 1316, 1323, 1334, 1347, 1368, 1374, 1387, 1391, 1404, 1419, 1422, 1422, 1477, 1480, 1497, 1500, 1505, 1512, 1610, 1644, 3028, 3033, 3043, 3047, 3081, 3083, 3087, 3091, 3095, 3111, 3135, 3143, 3150, 3181, 3202, 3212, 3819
Zero-point energy: 187.1 kcal/mol
Entropy at 298.15 K (vibrations below 60 cm^-1 counted as 60): 606.8 J/(mol K)
Rotational constants (GHz): 0.453, 0.155, 0.135

38
C14H17ClO4S2
C 1.842 -1.299 -3.766
C -2.198 0.826 1.486
O 0.911 -2.321 -3.478
C -2.248 2.121 3.491
H -4.346 2.239 0.829
H 1.614 -0.907 1.546
C -3.801 2.762 1.611
O -0.566 -2.530 1.776
H -2.551 0.600 0.489
H -0.870 1.520 5.031
Cl 0.537 -0.662 4.037
H -2.654 2.935 4.078
H -0.082 1.392 -2.161
O 1.102 0.452 0.092
H -4.512 3.085 2.369
C -0.716 0.276 3.305
H 0.178 -2.237 -4.094
C 0.459 0.451 -2.239
H 3.375 -0.612 -0.730
S 1.060 0.327 -3.937
C 2.907 -1.308 -2.683
H 3.720 -0.671 -3.032
O -1.409 -1.283 -0.197
H 3.300 -2.325 -2.604
C -2.739 1.884 2.208
S -0.627 -1.324 1.007
H -0.237 -0.359 -2.036
C -1.198 0.017 2.022
C 1.070 -0.864 0.602
C -1.246 1.331 4.037
H 2.211 1.338 -1.372
C 2.468 -0.831 -1.300
H -3.358 3.656 1.169
C 1.614 0.435 -1.253
H 0.830 -2.236 -1.069
H 2.318 -1.469 -4.736
C 1.627 -1.803 -0.467
H 2.214 -2.606 -0.031

## Cc1ccc(Cl)c(S(=O)(=O)[C@H]2C[C@@H]3C[C@H](O)SC[C@H]3O2)c1, C14H17ClO4S2

Harmonic vibrations (cm^-1): 19, 22, 26, 47, 59, 88, 109, 150, 156, 163, 195, 225, 236, 249, 261, 285, 295, 311, 332, 341, 346, 352, 395, 400, 420, 447, 455, 477, 517, 520, 576, 591, 646, 656, 682, 696, 713, 741, 750, 767, 827, 836, 892, 921, 924, 938, 967, 982, 1006, 1021, 1029, 1056, 1059, 1065, 1069, 1091, 1101, 1125, 1139, 1154, 1162, 1165, 1180, 1189, 1244, 1246, 1253, 1260, 1287, 1290, 1304, 1306, 1311, 1319, 1324, 1345, 1370, 1379, 1417, 1419, 1423, 1431, 1433, 1481, 1490, 1497, 1499, 1500, 1505, 1610, 1644, 3007, 3015, 3040, 3043, 3050, 3059, 3063, 3096, 3096, 3111, 3124, 3125, 3134, 3182, 3202, 3212, 3828
Zero-point energy: 186.7 kcal/mol
Entropy at 298.15 K (vibrations below 60 cm^-1 counted as 60): 612.2 J/(mol K)
Rotational constants (GHz): 0.448, 0.141, 0.123

38
C14H17ClO4S2
H -0.601 -1.096 3.246
H -1.024 5.294 -0.213
C 0.020 2.756 -3.997
H -0.798 2.895 -4.705
H 2.432 -5.674 0.853
H 0.949 -4.152 0.037
C 2.150 -1.426 0.083
C 1.489 -3.987 0.975
H 0.788 3.491 -4.229
C 1.225 -1.018 1.201
H -1.926 -1.489 2.141
S 2.966 -2.966 0.587
H 1.097 -3.174 2.914
C 0.086 -2.000 1.397
H -0.277 -3.993 2.157
C -0.904 1.814 -1.855
Cl -1.985 3.466 1.652
C -1.389 1.951 -0.557
H -0.359 -2.179 0.415
O -3.192 0.695 0.900
O -1.805 -0.595 -0.702
C -0.470 2.915 -2.586
C 0.562 -3.318 1.974
C -0.992 4.321 -0.680
H 1.805 -0.928 2.127
C -0.692 0.223 1.544
C -0.521 4.167 -1.977
H -0.810 1.063 2.229
C -0.893 -1.151 2.196
O 0.583 0.239 0.940
O 1.933 -5.200 1.523
H 2.945 -0.699 -0.073
C -1.430 3.214 0.036
H 0.433 1.763 -4.158
S -1.934 0.470 0.253
H 1.596 -1.553 -0.847
H -0.182 5.040 -2.519
H -0.875 0.821 -2.281

## c1ccc2c(c1)C[C@H](NC[C@]13CCCC[C@H]1CCC3)CCN2, C20H30N2

Harmonic vibrations (cm^-1): 10, 31, 39, 77, 89, 95, 130, 147, 161, 174, 216, 226, 247, 293, 306, 319, 328, 346, 358, 380, 406, 442, 448, 473, 479, 491, 533, 550, 584, 587, 607, 634, 665, 724, 730, 755, 763, 774, 783, 792, 805, 838, 851, 860, 866, 882, 892, 899, 910, 931, 942, 951, 969, 971, 988, 988, 1011, 1033, 1052, 1055, 1060, 1065, 1071, 1083, 1100, 1112, 1117, 1128, 1152, 1156, 1166, 1173, 1175, 1190, 1199, 1200, 1224, 1244, 1253, 1267, 1270, 1277, 1282, 1292, 1294, 1306, 1311, 1324, 1325, 1329, 1336, 1346, 1357, 1360, 1372, 1374, 1375, 1386, 1394, 1399, 1402, 1406, 1422, 1464, 1474, 1483, 1485, 1488, 1489, 1494, 1495, 1496, 1503, 1510, 1517, 1519, 1524, 1542, 1637, 1654, 2938, 2978, 2996, 3005, 3015, 3016, 3020, 3021, 3026, 3026, 3028, 3052, 3054, 3061, 3064, 3071, 3074, 3079, 3082, 3084, 3088, 3089, 3092, 3113, 3162, 3167, 3189, 3205, 3495, 3562
Zero-point energy: 296.8 kcal/mol
Entropy at 298.15 K (vibrations below 60 cm^-1 counted as 60): 591.6 J/(mol K)
Rotational constants (GHz): 0.590, 0.123, 0.117

52
C20H30N2
H 2.008 -0.721 4.696
H 3.499 -3.364 0.941
C -3.749 -1.038 -3.886
H -2.609 -1.798 -2.238
H 4.944 -1.521 0.050
C -3.028 -0.914 -2.704
H 4.743 -1.404 1.785
H -3.789 3.404 -2.562
H -0.353 -1.044 2.855
C -2.169 0.386 -0.736
H -1.963 -0.634 -0.413
H -1.271 2.970 -2.828
C 3.096 -2.363 0.768
C -2.854 0.316 -2.071
C 4.211 -1.323 0.834
H 0.442 0.453 3.346
H 2.682 -2.369 -0.245
H -0.197 -1.240 0.487
H -0.260 0.937 -1.567
H -2.857 0.827 -0.006
H 3.396 -2.043 3.406
H -0.177 3.209 -0.618
H 1.132 -0.531 -0.420
H 2.245 -3.356 3.516
C 0.621 -0.574 3.021
H -1.724 2.949 0.185
C -1.858 3.209 -1.932
C 1.434 -0.644 1.722
N -3.235 2.721 -2.068
H -4.889 0.021 -5.369
C -0.864 1.197 -0.690
C 1.973 -2.087 1.765
H 0.762 -1.947 4.711
C 0.547 -0.429 0.498
C 2.594 0.360 1.764
C -1.135 2.693 -0.701
H 1.133 -2.751 1.533
C -4.129 1.335 -3.857
C -3.396 1.460 -2.676
H -4.550 2.224 -4.311
C 1.425 -1.383 4.057
H -1.918 4.295 -1.862
C 3.650 0.089 0.698
H 2.187 1.365 1.656
H 4.453 0.824 0.779
H 3.214 0.215 -0.297
N -0.046 0.899 0.483
H -3.875 -2.006 -4.348
H -0.604 1.033 1.320
C 2.352 -2.308 3.238
H 3.072 0.308 2.748
C -4.316 0.095 -4.456

## c1ccc2c(c1)C[C@H](NC[C@@]13CCCC[C@@H]1CCC3)CCN2, C20H30N2

Harmonic vibrations (cm^-1): 11, 23, 56, 64, 96, 102, 120, 159, 164, 178, 194, 223, 245, 292, 304, 326, 337, 339, 361, 372, 424, 436, 456, 466, 481, 502, 534, 553, 583, 589, 612, 632, 661, 719, 731, 759, 766, 772, 789, 799, 804, 832, 848, 859, 863, 885, 890, 898, 911, 928, 942, 952, 966, 977, 987, 989, 1010, 1033, 1052, 1055, 1062, 1065, 1084, 1086, 1095, 1108, 1124, 1131, 1152, 1159, 1161, 1171, 1174, 1191, 1193, 1205, 1225, 1244, 1255, 1266, 1272, 1279, 1285, 1294, 1294, 1297, 1303, 1321, 1329, 1333, 1341, 1343, 1356, 1360, 1372, 1374, 1379, 1388, 1394, 1399, 1402, 1406, 1420, 1464, 1473, 1485, 1488, 1490, 1490, 1493, 1496, 1500, 1509, 1518, 1521, 1522, 1529, 1542, 1637, 1655, 2910, 2940, 2978, 3000, 3022, 3023, 3024, 3024, 3028, 3037, 3038, 3051, 3053, 3058, 3062, 3063, 3069, 3072, 3080, 3083, 3086, 3091, 3097, 3112, 3162, 3168, 3190, 3206, 3521, 3563
Zero-point energy: 296.8 kcal/mol
Entropy at 298.15 K (vibrations below 60 cm^-1 counted as 60): 592.2 J/(mol K)
Rotational constants (GHz): 0.660, 0.118, 0.111

52
C20H30N2
C -1.833 -1.258 -1.900
C -2.136 -1.055 -0.408
C 3.813 2.397 -1.123
C 4.857 3.132 1.320
C -2.762 -2.343 0.168
H 3.202 3.225 3.142
C 1.496 2.169 -0.190
H 1.308 2.025 -1.256
H -2.780 -1.371 -2.436
H 5.263 3.408 2.286
H -0.784 -2.579 -3.243
H -3.273 0.306 0.804
C 5.678 3.117 0.200
C -0.897 -0.658 0.390
H -1.049 -4.624 -1.824
H 6.720 3.389 0.295
C -3.274 -0.043 -0.231
C -1.994 -3.621 -0.167
H -2.590 -3.898 -2.226
C -1.671 -3.744 -1.655
H 5.788 2.710 -1.908
H -4.901 -0.644 -1.552
C 0.937 0.963 0.566
H 0.000 -2.385 -1.688
H -2.566 -4.489 0.168
H -5.377 -0.506 0.123
C 2.966 2.431 -0.017
H -0.135 -1.453 0.336
C 0.761 1.265 2.047
H -1.370 -0.360 -2.317
C 3.507 2.787 1.228
C -4.567 -0.824 -0.531
H -1.198 -0.586 1.437
H 1.648 0.125 0.463
C -4.216 -2.316 -0.329
H -1.056 -3.633 0.396
H -4.309 -2.862 -1.268
H -0.238 0.616 -1.033
H 2.750 0.739 2.672
H 0.310 0.402 2.541
H 0.927 3.051 0.119
C 2.052 1.579 2.781
N 2.683 2.836 2.369
H 1.826 1.677 3.843
H -2.779 -2.227 1.257
C 5.159 2.735 -1.030
C -0.975 -2.490 -2.172
N -0.356 0.629 -0.028
H 0.067 2.102 2.146
H 3.397 2.125 -2.084
H -4.879 -2.805 0.384
H -3.150 0.835 -0.863

## C[C@H]1CC[C@H]2[C@H](CN[C@H]2[N+](=O)[O-])C[C@H]1F, C10H17FN2O2

Harmonic vibrations (cm^-1): 61, 66, 82, 96, 160, 172, 223, 235, 258, 264, 290, 300, 319, 336, 378, 412, 496, 516, 524, 589, 633, 678, 710, 729, 790, 825, 841, 860, 885, 927, 929, 946, 964, 999, 1018, 1037, 1055, 1068, 1082, 1099, 1103, 1142, 1170, 1182, 1195, 1225, 1234, 1250, 1277, 1284, 1301, 1323, 1327, 1340, 1351, 1360, 1364, 1376, 1397, 1401, 1408, 1415, 1421, 1425, 1429, 1482, 1488, 1495, 1503, 1504, 1513, 1537, 1619, 2997, 3012, 3030, 3033, 3040, 3042, 3044, 3056, 3077, 3088, 3090, 3092, 3096, 3107, 3114, 3126, 3613
Zero-point energy: 173.5 kcal/mol
Entropy at 298.15 K (vibrations below 60 cm^-1 counted as 60): 484.8 J/(mol K)
Rotational constants (GHz): 1.017, 0.447, 0.373

32
C10H17FN2O2
C -0.826 1.281 -0.181
C -2.401 -1.051 2.492
C -0.431 -1.642 1.086
C -1.620 -0.704 1.229
H -2.651 -2.112 2.523
H -0.040 -1.410 -1.013
H 3.032 -1.156 -0.881
H -0.522 1.009 1.959
H 2.961 0.727 -2.636
H 1.344 2.337 -2.161
H 1.198 -2.256 -0.108
C 0.676 1.162 -0.416
H -1.815 -0.820 3.380
H -0.812 -2.664 1.029
C 1.352 -0.131 0.074
H 1.612 -0.030 1.127
C 0.517 -1.403 -0.075
F 0.325 -1.588 2.269
H 3.399 0.466 -0.275
C -1.273 0.786 1.197
N -0.015 0.962 -2.842
H 1.162 1.988 0.112
O -0.256 -0.204 -3.091
H -3.328 -0.482 2.536
N 2.217 0.400 -2.044
H -1.115 2.324 -0.317
H -2.172 1.332 1.487
O -0.658 1.919 -3.250
H -1.378 0.716 -0.935
C 2.632 -0.151 -0.756
C 1.143 1.305 -1.883
H -2.257 -0.911 0.362